## Conformers, calculated (gas phase, atoms numbered as in the SMILES, hydrogens last, from a machine-learned potential, ±0.004 eV)

### C=C/C=C/C=C/[Si](C)(C)C

{"conformer": "1", "shape": "C1-C2-C3-C4 -180°; C3-C4-C5-C6 -180°; C5-C6-Si7-C8 -60°", "delta_e_ev": 0.000}
{"conformer": "2", "shape": "C1-C2-C3-C4 180°; C3-C4-C5-C6 24°; C5-C6-Si7-C8 -121°", "delta_e_ev": 0.086}
{"conformer": "3", "shape": "C1-C2-C3-C4 27°; C3-C4-C5-C6 179°; C5-C6-Si7-C8 -5°", "delta_e_ev": 0.087}
{"conformer": "4", "shape": "C1-C2-C3-C4 -31°; C3-C4-C5-C6 -27°; C5-C6-Si7-C8 -118°", "delta_e_ev": 0.219}

### C=C/C=C/C=C\[Si](C)(C)C

{"conformer": "1", "shape": "C1-C2-C3-C4 180°; C3-C4-C5-C6 180°; C5-C6-Si7-C8 61°", "delta_e_ev": 0.000}
{"conformer": "2", "shape": "C1-C2-C3-C4 -28°; C3-C4-C5-C6 180°; C5-C6-Si7-C8 -180°", "delta_e_ev": 0.130}
{"conformer": "3", "shape": "C1-C2-C3-C4 178°; C3-C4-C5-C6 40°; C5-C6-Si7-C8 149°", "delta_e_ev": 0.157}
{"conformer": "4", "shape": "C1-C2-C3-C4 -34°; C3-C4-C5-C6 -45°; C5-C6-Si7-C8 -149°", "delta_e_ev": 0.284}

### CN(CS)C(=O)CB(O)O

{"conformer": "1", "shape": "C1-N2-C3-S4 82°; N2-C3-S4-H16 73°; C1-N2-C5-O6 -164°; N2-C5-C7-B8 168°; C5-C7-B8-O9 -173°; hydrogen bond O10-H···O6 1.80 Å", "delta_e_ev": 0.000}
{"conformer": "2", "shape": "C1-N2-C3-S4 81°; N2-C3-S4-H16 72°; C1-N2-C5-O6 -163°; N2-C5-C7-B8 167°; C5-C7-B8-O9 -174°; hydrogen bond O10-H···O6 1.81 Å", "delta_e_ev": 0.156}
{"conformer": "3", "shape": "C1-N2-C3-S4 -72°; N2-C3-S4-H16 155°; C1-N2-C5-O6 175°; N2-C5-C7-B8 93°; C5-C7-B8-O9 -35°", "delta_e_ev": 0.515}

### O=[N+]([O-])c1nc(C2CC2)co1

{"conformer": "1", "shape": "O1-N2-C4-N5 0°; N5-C6-C7-C8 -35°", "delta_e_ev": 0.000}
{"conformer": "2", "shape": "O1-N2-C4-N5 -2°; N5-C6-C7-C8 -93°", "delta_e_ev": 0.077}
{"conformer": "3", "shape": "O1-N2-C4-N5 -1°; N5-C6-C7-C8 -138°", "delta_e_ev": 0.101}

### N=C(CC(=O)O)OCCl

{"conformer": "1", "shape": "N1-C2-C3-C4 -1°; C2-C3-C4-O5 0°; C3-C4-O6-H13 180°; N1-C2-O7-C8 0°; C2-O7-C8-Cl9 -179°; hydrogen bond N1-H···O5 2.06 Å", "delta_e_ev": 0.000}
{"conformer": "2", "shape": "N1-C2-C3-C4 -103°; C2-C3-C4-O5 11°; C3-C4-O6-H13 -179°; N1-C2-O7-C8 5°; C2-O7-C8-Cl9 179°", "delta_e_ev": 0.072}
{"conformer": "3", "shape": "N1-C2-C3-C4 -31°; C2-C3-C4-O5 -115°; C3-C4-O6-H13 -180°; N1-C2-O7-C8 -1°; C2-O7-C8-Cl9 -180°", "delta_e_ev": 0.081}
{"conformer": "4", "shape": "N1-C2-C3-C4 122°; C2-C3-C4-O5 137°; C3-C4-O6-H13 -180°; N1-C2-O7-C8 -2°; C2-O7-C8-Cl9 -177°", "delta_e_ev": 0.087}

### O=C[C@H](/C=C/CF)CC(=O)O

{"conformer": "1", "shape": "O1-C2-C3-C4 126°; C2-C3-C4-C5 122°; C4-C5-C6-F7 1°; C2-C3-C8-C9 -163°; C3-C8-C9-O10 20°", "delta_e_ev": 0.000}
{"conformer": "2", "shape": "O1-C2-C3-C4 110°; C2-C3-C4-C5 111°; C4-C5-C6-F7 122°; C2-C3-C8-C9 -66°; C3-C8-C9-O10 -14°", "delta_e_ev": 0.000}
{"conformer": "3", "shape": "O1-C2-C3-C4 112°; C2-C3-C4-C5 -27°; C4-C5-C6-F7 0°; C2-C3-C8-C9 -66°; C3-C8-C9-O10 -15°", "delta_e_ev": 0.011}
{"conformer": "4", "shape": "O1-C2-C3-C4 124°; C2-C3-C4-C5 -28°; C4-C5-C6-F7 -122°; C2-C3-C8-C9 -170°; C3-C8-C9-O10 10°", "delta_e_ev": 0.028}
{"conformer": "5", "shape": "O1-C2-C3-C4 124°; C2-C3-C4-C5 110°; C4-C5-C6-F7 -123°; C2-C3-C8-C9 -177°; C3-C8-C9-O10 -123°", "delta_e_ev": 0.055}